Computed positions (Å) and forces (eV/Å, ±0.009), one bond to hydrogen stretched or pressed. Atoms in the order of the SMILES, hydrogens last

| molecule | bond | relaxed length (Å) | length (Å) | force on H, away from its neighbour (eV/Å) | energy above the relaxed shape (eV) |
| --- | --- | --- | --- | --- | --- |
| F[C@H]1C=CCC[C@@H]1C1CCC1 | C7–H19 | 1.09 | 0.97 | 6.07 | 0.35 |

# F[C@H]1C=CCC[C@@H]1C1CCC1

Positions:
F1 -2.21 0.78 0.87
C2 -1.43 -0.38 0.82
C3 -2.30 -1.50 0.34
C4 -1.90 -2.41 -0.54
C5 -0.52 -2.43 -1.13
C6 0.42 -1.49 -0.38
C7 -0.24 -0.14 -0.09
C8 0.75 0.84 0.50
C9 1.93 1.31 -0.37
C10 1.80 2.71 0.27
C11 0.35 2.33 0.65
H12 -1.09 -0.56 1.84
H13 -3.31 -1.52 0.75
H14 -2.59 -3.18 -0.86
H15 -0.58 -2.13 -2.18
H16 -0.13 -3.45 -1.12
H17 1.34 -1.34 -0.95
H18 0.71 -1.95 0.57
H19 -0.58 0.22 -0.92
H20 1.12 0.46 1.45
H21 1.64 1.33 -1.43
H22 2.88 0.79 -0.28
H23 2.43 2.80 1.15
H24 1.95 3.58 -0.36
H25 -0.04 2.66 1.61
H26 -0.36 2.62 -0.13

Forces:
F1 0.01 0.02 -0.03
C2 0.04 -0.08 0.17
C3 0.00 -0.01 -0.03
C4 0.00 0.00 0.01
C5 -0.02 0.01 -0.03
C6 0.04 -0.04 0.12
C7 2.02 -2.13 4.91
C8 0.04 -0.06 0.11
C9 -0.01 -0.01 -0.01
C10 0.02 0.01 -0.02
C11 -0.02 0.01 0.01
H12 -0.02 0.00 -0.01
H13 0.00 0.01 0.01
H14 0.00 0.00 0.00
H15 0.00 -0.01 0.01
H16 0.00 0.01 0.00
H17 0.01 0.00 -0.01
H18 0.01 -0.02 -0.01
H19 -2.13 2.27 -5.21
H20 0.01 0.02 0.01
H21 0.01 0.01 0.01
H22 0.00 0.00 0.00
H23 -0.01 0.00 0.00
H24 -0.01 -0.01 0.01
H25 0.01 0.00 -0.01
H26 0.00 0.01 0.00